# Geometry, calculated (gas phase, Å, at the energy minimum)

## C[C@H]1CC[C@@H]2CCCO[C@@]21O, C9H16O2

Rotational constants (GHz): 1.797, 1.041, 0.903

27
C9H16O2
H -1.071 0.468 2.432
H 2.408 0.416 -0.264
C 1.126 -0.489 1.219
C -0.944 2.205 -0.128
C -1.518 0.169 -1.415
H 0.951 -1.826 -1.585
H -0.610 3.239 -0.153
C 0.948 -1.871 1.832
H 2.694 -1.308 -0.059
O 0.082 1.494 0.563
H 0.271 -1.849 2.684
H -1.930 2.202 -2.032
H -1.877 2.152 0.441
O -1.281 -0.035 1.640
H 1.024 -0.140 -2.042
C 1.921 -0.541 -0.091
H -2.506 0.086 -0.957
H -0.945 -1.557 -0.288
H 1.591 0.181 1.945
H -0.224 1.771 -2.091
H 1.911 -2.255 2.165
C -1.145 1.642 -1.520
C -0.198 0.121 0.758
C 0.872 -0.811 -1.198
C -0.513 -0.593 -0.558
H 0.544 -2.578 1.106
H -1.582 -0.290 -2.403

## CC(C)(Br)[C@]1(C(N)=O)CCC[C@H]([Si](C)(C)CF)C1, C13H25BrFNOSi

Rotational constants (GHz): 0.560, 0.169, 0.160

43
C13H25BrFNOSi
H 0.625 -0.720 -1.048
H -0.859 2.497 0.107
H -0.618 0.101 2.991
C 0.246 0.043 -0.370
H 1.352 1.650 -2.199
H 0.987 0.840 -0.315
H 0.990 -1.555 4.040
C -0.459 0.520 1.995
H 0.485 2.700 -3.319
H 0.573 -3.011 3.139
H -0.316 0.669 -4.370
H 3.910 -0.483 2.336
N -3.379 -0.201 -1.182
Br -2.303 2.361 -2.978
C -1.064 0.636 -0.941
H 3.129 -3.146 0.771
C 1.336 -2.242 3.267
C -0.756 1.246 -2.349
H -2.518 2.120 -0.281
C 2.969 -0.042 2.000
H -3.996 -0.946 -1.458
C -2.060 -0.529 -1.119
Si 1.654 -1.362 1.649
O -1.691 -1.689 -1.181
H -2.125 1.894 2.127
C 0.427 2.206 -2.352
H -2.528 0.327 1.446
H -3.644 0.736 -1.428
H 0.277 1.325 2.101
H -0.657 -1.357 0.980
H 0.343 2.968 -1.582
C -1.761 1.107 1.465
H 2.651 0.672 2.763
C 0.078 -0.546 1.037
F 3.249 0.694 0.832
C -1.584 1.680 0.062
H -1.459 -0.415 -3.569
H 2.240 -2.731 3.634
H 1.537 -3.204 0.005
C -0.567 0.189 -3.427
H 0.250 -0.475 -3.144
C 2.321 -2.536 0.364
H 2.715 -1.990 -0.494

## CC(C)(Br)[C@]1(C(N)=O)CCC[C@@H]([Si](C)(C)CF)C1, C13H25BrFNOSi

Rotational constants (GHz): 0.697, 0.159, 0.157

43
C13H25BrFNOSi
C 0.608 -2.172 -0.243
H 0.285 -2.910 0.500
H -0.253 -1.221 -1.980
H 3.808 2.018 0.002
H -0.457 -0.845 1.956
Br -4.247 0.610 0.108
H -2.008 -0.103 3.093
C -1.735 -1.294 -0.421
H 1.280 1.070 -2.524
C 2.075 0.356 -2.321
C -0.131 -0.194 1.143
F 4.953 -0.447 -1.080
Si 2.358 0.104 -0.494
O -0.081 1.893 -0.610
C -1.366 0.042 0.242
C -0.997 1.110 -0.800
C 1.067 -0.894 0.473
C -2.819 -0.213 2.374
C -0.560 -1.899 -1.180
C 2.856 1.661 0.397
H -2.593 -1.180 -1.081
H -1.368 2.162 2.079
H 2.993 1.467 1.463
H 4.203 -1.209 0.633
H 1.432 -2.630 -0.794
H 1.695 -1.214 1.318
H 0.190 0.750 1.582
C -2.523 0.618 1.132
H -0.882 -2.826 -1.657
H -2.618 0.693 -1.987
N -1.720 1.140 -1.948
H -2.952 -1.268 2.146
H 2.109 2.443 0.280
H -2.257 2.731 0.667
H -3.120 2.398 2.172
H 3.713 -2.022 -0.853
H -1.569 1.939 -2.540
H 1.840 -0.586 -2.819
C -2.306 2.071 1.529
C 3.875 -1.042 -0.396
H 3.000 0.734 -2.761
H -2.045 -1.993 0.361
H -3.731 0.155 2.839

## Cc1nc(/N=C/[C@H]2CCNC[C@H](NN)CN2)cc2ccccc12, C17H24N6

Rotational constants (GHz): 0.689, 0.095, 0.086

47
C17H24N6
H -1.262 -3.557 -5.465
H 1.442 2.101 6.426
H -1.139 1.546 4.348
H 1.513 3.371 5.409
C -0.209 -5.089 -2.060
C 0.106 -2.801 -1.154
H -0.420 -1.344 -5.665
H -1.193 -5.991 -5.174
H 1.473 0.042 1.705
H 0.039 3.106 -0.582
N 1.104 0.971 1.858
H -1.372 3.390 2.741
C -0.264 1.826 3.753
C -0.548 -5.899 -3.113
N 0.960 2.559 5.665
C -1.059 -1.035 -4.838
N -0.310 -0.903 -2.563
H 1.711 1.767 3.960
C 0.066 -1.450 -1.375
C -0.235 -3.681 -2.205
C 0.558 4.053 1.233
H 0.514 1.038 -1.555
H 2.032 1.938 0.281
H -1.037 0.872 1.968
C 0.617 0.634 -0.546
C -0.461 3.290 3.344
H -0.992 0.042 -4.721
N 0.919 1.624 4.579
H -0.174 4.844 1.009
C 0.109 2.818 0.470
H 0.940 4.741 3.083
H -0.903 2.540 0.763
H 0.401 -3.175 -0.184
H -2.084 -1.301 -5.098
H -0.634 3.849 4.263
C -0.149 0.824 2.606
H -0.524 -6.974 -2.997
C -0.967 -3.978 -4.515
C -0.619 -3.120 -3.445
H 0.083 -5.511 -1.108
N 0.429 -0.602 -0.305
C -0.929 -5.341 -4.352
H -0.145 -0.168 3.056
C -0.641 -1.693 -3.556
H 1.521 4.385 0.840
N 0.710 3.850 2.668
C 1.022 1.595 0.547

## C[C@H](CCl)c1ccccc1, C9H11Cl

Rotational constants (GHz): 2.851, 0.536, 0.522

21
C9H11Cl
H -2.123 1.692 3.004
H 2.209 0.952 -0.818
C 0.247 -1.846 -1.442
Cl 2.991 -0.535 -2.450
C -1.049 1.300 -0.186
H 0.576 -2.444 -0.591
C -0.759 0.174 2.331
H -1.163 1.741 -1.168
H 0.227 0.192 -2.100
C 0.538 -0.367 -1.215
C -0.078 -0.362 1.244
C -1.592 1.276 2.160
H -2.382 2.692 0.754
C 2.024 -0.101 -1.008
H 2.418 -0.688 -0.182
C -0.215 0.194 -0.030
H -0.642 -0.269 3.310
H -0.821 -2.007 -1.574
H 0.767 -2.207 -2.328
C -1.736 1.837 0.897
H 0.560 -1.223 1.393

## CCc1cc(O)ccc1C1CC1, C11H14O

Rotational constants (GHz): 1.361, 0.714, 0.509

26
C11H14O
H 2.209 -2.965 -0.396
C 0.480 -1.703 -0.609
H -1.233 -1.247 -2.754
H -0.765 1.173 -2.426
C -0.130 -0.487 -0.314
C 1.843 0.126 0.943
H -0.324 1.234 2.983
C -1.944 -0.684 -2.168
H -1.725 0.876 1.982
C -0.058 1.744 0.895
C -0.922 1.594 2.147
H -2.970 -1.000 -2.273
C 2.437 -1.090 0.629
O 3.696 -1.316 1.109
H -0.052 -2.427 -1.211
C -1.667 0.781 -1.981
H 0.732 2.471 1.087
C 0.567 0.438 0.485
C 1.754 -2.014 -0.148
H -0.664 2.135 0.078
H 2.394 0.832 1.550
H 3.982 -2.187 0.826
H -1.370 2.546 2.429
C -1.495 -0.175 -0.829
H -2.272 -0.118 -0.076
H -2.504 1.462 -1.959